**Conformers (computed, gas phase, atoms numbered as in the SMILES, hydrogens last, ±0.004 eV)**

O/N=C\c1c[nH]c(COCc2ccc3[nH]ncc3c2)n1:

| conformer | shape | relative energy (eV) |
| --- | --- | --- |
| 1 | H21-O1-N2-C3 -179°; N2-C3-C4-C5 2°; N6-C7-C8-O9 -36°; C7-C8-O9-C10 -78°; C8-O9-C10-C11 80° | 0.000 |
| 2 | H21-O1-N2-C3 2°; N2-C3-C4-C5 169°; N6-C7-C8-O9 -49°; C7-C8-O9-C10 -89°; C8-O9-C10-C11 54°; hydrogen bond O1-H···N20 1.80 Å | 0.018 |
| 3 | H21-O1-N2-C3 180°; N2-C3-C4-C5 1°; N6-C7-C8-O9 -9°; C7-C8-O9-C10 180°; C8-O9-C10-C11 67° | 0.054 |
| 4 | H21-O1-N2-C3 180°; N2-C3-C4-C5 0°; N6-C7-C8-O9 -2°; C7-C8-O9-C10 179°; C8-O9-C10-C11 -67° | 0.054 |
| 5 | H21-O1-N2-C3 180°; N2-C3-C4-C5 -1°; N6-C7-C8-O9 30°; C7-C8-O9-C10 75°; C8-O9-C10-C11 -166° | 0.071 |

CC(C)(CN[C@H]1CCCNCC1)c1nnon1:

| conformer | shape | relative energy (eV) |
| --- | --- | --- |
| 1 | C1-C2-C4-N5 174°; C2-C4-N5-C6 -160°; C4-N5-C6-C7 79°; C1-C2-C13-N14 -66° | 0.000 |
| 2 | C1-C2-C4-N5 -62°; C2-C4-N5-C6 -177°; C4-N5-C6-C7 67°; C1-C2-C13-N14 180° | 0.025 |
| 3 | C1-C2-C4-N5 -175°; C2-C4-N5-C6 175°; C4-N5-C6-C7 164°; C1-C2-C13-N14 65° | 0.037 |
| 4 | C1-C2-C4-N5 -57°; C2-C4-N5-C6 173°; C4-N5-C6-C7 162°; C1-C2-C13-N14 -56° | 0.044 |
| 5 | C1-C2-C4-N5 176°; C2-C4-N5-C6 -166°; C4-N5-C6-C7 -59°; C1-C2-C13-N14 -66° | 0.082 |

FC(F)(F)Oc1cncnc1Sc1ccccc1:

| conformer | shape | relative energy (eV) |
| --- | --- | --- |
| 1 | F1-C2-O5-C6 -54°; C2-O5-C6-C7 -76°; N10-C11-S12-C13 1°; C11-S12-C13-C14 93° | 0.000 |
| 2 | F1-C2-O5-C6 56°; C2-O5-C6-C7 85°; N10-C11-S12-C13 156°; C11-S12-C13-C14 121° | 0.096 |
| 3 | F1-C2-O5-C6 163°; C2-O5-C6-C7 41°; N10-C11-S12-C13 -145°; C11-S12-C13-C14 57° | 0.122 |